Enthalpies of homolysis (calculated, gas phase, 298.15 K, machine-learned potential, ±0.6 kcal/mol):

CN(CCc1ccccc1)C(=O)CBr:

bond: radicals formed, enthalpy of homolysis (kcal/mol)
C-N: methyl radical ([CH3]) + O=C(CBr)[N]CCc1ccccc1, 91.4
C-N: C[N]C(=O)CBr + [CH2]Cc1ccccc1, 92.9
C-C: [CH2]N(C)C(=O)CBr + benzyl radical ([CH2]c1ccccc1), 72.6
C-C: [CH2]CN(C)C(=O)CBr + phenyl radical ([c]1ccccc1), 105.9
C-N: C[N]CCc1ccccc1 + O=[C]CBr, 92.5
C-C: CN([C]=O)CCc1ccccc1 + [CH2]Br, 84.2
C-Br: [CH2]C(=O)N(C)CCc1ccccc1 + bromine atom ([Br]), 66.4
C-H: [CH2]N(CCc1ccccc1)C(=O)CBr + hydrogen atom ([H]), 93.0
C-H: CN([CH]Cc1ccccc1)C(=O)CBr + hydrogen atom ([H]), 96.0
C-H: CN(C[CH]c1ccccc1)C(=O)CBr + hydrogen atom ([H]), 90.1
C-H: CN(CCc1[c]cccc1)C(=O)CBr + hydrogen atom ([H]), 112.6
C-H: CN(CCc1c[c]ccc1)C(=O)CBr + hydrogen atom ([H]), 112.7
C-H: CN(CCc1cc[c]cc1)C(=O)CBr + hydrogen atom ([H]), 113.1
C-H: CN(CCc1ccccc1)C(=O)[CH]Br + hydrogen atom ([H]), 97.2

CC(CO)CS(C)(=O)=O:

C-C: methyl radical ([CH3]) + CS(=O)(=O)C[CH]CO, 87.4
C-C: C[CH]CS(C)(=O)=O + [CH2]O, 85.9
C-O: [CH2]C(C)CS(C)(=O)=O + hydroxyl radical ([OH]), 97.6
C-C: C[CH]CO + [CH2]S(C)(=O)=O, 94.2
C-S: [CH2]C(C)CO + C[S](=O)=O, 74.6
C-S: CC(CO)C[S](=O)=O + methyl radical ([CH3]), 72.0
C-H: [CH2]C(CO)CS(C)(=O)=O + hydrogen atom ([H]), 102.4
C-H: C[C](CO)CS(C)(=O)=O + hydrogen atom ([H]), 94.8
C-H: CC([CH]O)CS(C)(=O)=O + hydrogen atom ([H]), 95.2
O-H: CC(C[O])CS(C)(=O)=O + hydrogen atom ([H]), 106.7
C-H: CC([CH]S(C)(=O)=O)CO + hydrogen atom ([H]), 100.0
C-H: [CH2]S(=O)(=O)CC(C)CO + hydrogen atom ([H]), 104.8

CSc1ccccc1-c1ccccc1:

C-S: methyl radical ([CH3]) + [S]c1ccccc1-c1ccccc1, 67.4
C-S: C[S] + [c]1ccccc1-c1ccccc1, 84.5
C-C: CSc1[c]cccc1 + phenyl radical ([c]1ccccc1), 115.7
C-H: [CH2]Sc1ccccc1-c1ccccc1 + hydrogen atom ([H]), 93.9
C-H: CSc1[c]cccc1-c1ccccc1 + hydrogen atom ([H]), 113.0
C-H: CSc1c[c]ccc1-c1ccccc1 + hydrogen atom ([H]), 112.8
C-H: CSc1cc[c]cc1-c1ccccc1 + hydrogen atom ([H]), 112.8
C-H: CSc1ccc[c]c1-c1ccccc1 + hydrogen atom ([H]), 112.5
C-H: CSc1ccccc1-c1[c]cccc1 + hydrogen atom ([H]), 112.0
C-H: CSc1ccccc1-c1c[c]ccc1 + hydrogen atom ([H]), 112.6
C-H: CSc1ccccc1-c1cc[c]cc1 + hydrogen atom ([H]), 112.9

CC(=O)NC1CCCC1C(F)(F)F:

C-C: methyl radical ([CH3]) + O=[C]NC1CCCC1C(F)(F)F, 88.7
C-N: acetyl radical (C[C]=O) + [NH]C1CCCC1C(F)(F)F, 96.7
C-N: CC([NH])=O + FC(F)(F)C1[CH]CCC1, 94.0
C-C: CC(=O)NC1[CH]CCC1 + F[C](F)F, 98.9
C-F: CC(=O)NC1CCCC1[C](F)F + fluorine atom ([F]), 127.9
C-H: [CH2]C(=O)NC1CCCC1C(F)(F)F + hydrogen atom ([H]), 98.4
N-H: CC(=O)[N]C1CCCC1C(F)(F)F + hydrogen atom ([H]), 107.1
C-H: CC(=O)N[C]1CCCC1C(F)(F)F + hydrogen atom ([H]), 92.5
C-H: CC(=O)NC1[CH]CCC1C(F)(F)F + hydrogen atom ([H]), 98.9
C-H: CC(=O)NC1C[CH]CC1C(F)(F)F + hydrogen atom ([H]), 98.0
C-H: CC(=O)NC1CC[CH]C1C(F)(F)F + hydrogen atom ([H]), 98.4
C-H: CC(=O)NC1CCC[C]1C(F)(F)F + hydrogen atom ([H]), 98.8